**Bonds broken and formed (computed, isolated molecules, 298.15 K, bond dissociation enthalpies in kcal/mol, ±0.5 kcal/mol)**

O=[N+]([O-])C(Cl)CCl + CCl -> CC(Cl)[N+](=O)[O-] + ClCCl; broken C-C in O=[N+]([O-])C(Cl)CCl 82.8, C-Cl in CCl 83.6; formed C-C in CC(Cl)[N+](=O)[O-] 87.5, C-Cl in ClCCl 78.8; ΔH 166.4 - 166.3 = 0.1 kcal/mol